Conformers, computed (isolated molecules, atoms numbered as in the SMILES, hydrogens last, from a machine-learned potential, ±0.4 kJ/mol)

C=Cc1ccnc(NC(C)=O)n1:

| conformer | shape | energy above the lowest (kJ/mol) |
| --- | --- | --- |
| 1 | C1-C2-C3-C4 179°; N6-C7-N8-C9 -179°; C7-N8-C9-C10 0° | 0.0 |
| 2 | C1-C2-C3-C4 -180°; N6-C7-N8-C9 0°; C7-N8-C9-C10 -1° | 1.1 |
| 3 | C1-C2-C3-C4 -3°; N6-C7-N8-C9 1°; C7-N8-C9-C10 -1° | 3.6 |
| 4 | C1-C2-C3-C4 -2°; N6-C7-N8-C9 179°; C7-N8-C9-C10 0° | 4.0 |
| 5 | C1-C2-C3-C4 179°; N6-C7-N8-C9 -176°; C7-N8-C9-C10 -176° | 13.1 |

NC[C@H](O)/C=C/c1ccc(N)cc1:

| conformer | shape | energy above the lowest (kJ/mol) |
| --- | --- | --- |
| 1 | H14-N1-C2-C3 -167°; N1-C2-C3-O4 53°; C2-C3-O4-H19 -36°; C2-C3-C5-C6 118°; C5-C6-C7-C8 -3°; hydrogen bond O4-H···N1 2.14 Å | 0.0 |
| 2 | H14-N1-C2-C3 -79°; N1-C2-C3-O4 -52°; C2-C3-O4-H19 36°; C2-C3-C5-C6 -112°; C5-C6-C7-C8 4°; hydrogen bond O4-H···N1 2.14 Å | 1.8 |
| 3 | H14-N1-C2-C3 52°; N1-C2-C3-O4 -57°; C2-C3-O4-H19 -175°; C2-C3-C5-C6 -121°; C5-C6-C7-C8 -6° | 5.4 |
| 4 | H14-N1-C2-C3 177°; N1-C2-C3-O4 -62°; C2-C3-O4-H19 -179°; C2-C3-C5-C6 -122°; C5-C6-C7-C8 -4° | 5.8 |
| 5 | H14-N1-C2-C3 -50°; N1-C2-C3-O4 60°; C2-C3-O4-H19 -171°; C2-C3-C5-C6 -122°; C5-C6-C7-C8 -9° | 7.9 |

NC[C@H](O)/C=C\c1ccc(N)cc1:

| conformer | shape | energy above the lowest (kJ/mol) |
| --- | --- | --- |
| 1 | H14-N1-C2-C3 -79°; N1-C2-C3-O4 -54°; C2-C3-O4-H19 37°; C2-C3-C5-C6 -144°; C5-C6-C7-C8 -35°; hydrogen bond O4-H···N1 2.15 Å | 0.0 |
| 2 | H14-N1-C2-C3 -69°; N1-C2-C3-O4 -177°; C2-C3-O4-H19 -176°; C2-C3-C5-C6 -117°; C5-C6-C7-C8 -144° | 5.4 |
| 3 | H14-N1-C2-C3 161°; N1-C2-C3-O4 -54°; C2-C3-O4-H19 39°; C2-C3-C5-C6 -79°; C5-C6-C7-C8 129°; hydrogen bond O4-H···N1 2.17 Å | 7.0 |

C1C[C@H](CN[C@H]2CCNCN2)[C@H]2CCS[C@H]3CCCC[C@H]3[C@@H]2C1:

| conformer | shape | energy above the lowest (kJ/mol) |
| --- | --- | --- |
| 1 | C2-C3-C4-N5 -73°; C3-C4-N5-C6 -178°; C4-N5-C6-C7 78°; C4 on C3 equatorial; C13 on C12 equatorial; C21 on C22 equatorial; N5 on C6 axial; S15 on C16 axial; C22 on C21 equatorial | 0.0 |
| 2 | C2-C3-C4-N5 -68°; C3-C4-N5-C6 -173°; C4-N5-C6-C7 -177° | 11.1 |
| 3 | C2-C3-C4-N5 47°; C3-C4-N5-C6 -179°; C4-N5-C6-C7 176° | 12.2 |
| 4 | C2-C3-C4-N5 -89°; C3-C4-N5-C6 72°; C4-N5-C6-C7 162° | 16.4 |
| 5 | C2-C3-C4-N5 -64°; C3-C4-N5-C6 167°; C4-N5-C6-C7 167° | 26.3 |